# Computed conformers (gas phase, atoms numbered as in the SMILES, hydrogens last, machine-learned potential, ±0.4 kJ/mol)

## O=C(CBr)OCCO

| conformer | shape | relative energy (kJ/mol) |
| --- | --- | --- |
| 1 | O1-C2-C3-Br4 105°; O1-C2-O5-C6 -8°; C2-O5-C6-C7 -82°; O5-C6-C7-O8 -60°; C6-C7-O8-H15 63° | 0.00 |
| 2 | O1-C2-C3-Br4 106°; O1-C2-O5-C6 -2°; C2-O5-C6-C7 -174°; O5-C6-C7-O8 -63°; C6-C7-O8-H15 62° | 2.55 |
| 3 | O1-C2-C3-Br4 99°; O1-C2-O5-C6 -3°; C2-O5-C6-C7 88°; O5-C6-C7-O8 63°; C6-C7-O8-H15 -58° | 5.13 |
| 4 | O1-C2-C3-Br4 -2°; O1-C2-O5-C6 0°; C2-O5-C6-C7 177°; O5-C6-C7-O8 64°; C6-C7-O8-H15 -61° | 5.92 |
| 5 | O1-C2-C3-Br4 98°; O1-C2-O5-C6 -4°; C2-O5-C6-C7 -83°; O5-C6-C7-O8 -179°; C6-C7-O8-H15 -77° | 8.07 |

15
O=C(CBr)OCCO conformer 1, 0.00 kJ/mol
O 1.4423 0.0271 -1.3298
C 0.2792 0.3070 -1.2105
C -0.7477 0.1321 -2.2956
Br -1.8431 -1.4082 -1.8478
O -0.2872 0.7987 -0.1019
C 0.5485 0.8243 1.0733
C 0.5458 -0.5428 1.7162
O -0.7540 -0.9394 2.1029
H -0.2632 -0.0811 -3.2389
H -1.4183 0.9812 -2.3589
H 1.5555 1.1319 0.7997
H 0.0829 1.5580 1.7241
H 1.1464 -0.5063 2.6238
H 0.9989 -1.2692 1.0374
H -1.2861 -1.0133 1.3060

15
O=C(CBr)OCCO conformer 2, 2.55 kJ/mol
O 0.9019 -1.1828 1.7443
C 0.1307 -1.2108 0.8229
C -0.7317 -2.3944 0.4790
Br -2.5679 -2.0226 0.9772
O -0.0692 -0.1978 -0.0289
C 0.6831 0.9977 0.2555
C 0.2019 2.0386 -0.7200
O 0.4811 1.6841 -2.0588
H -0.7326 -2.5926 -0.5867
H -0.4118 -3.2554 1.0505
H 1.7426 0.7872 0.1231
H 0.5023 1.2975 1.2867
H 0.7273 2.9720 -0.5282
H -0.8675 2.2100 -0.5719
H 0.0098 0.8692 -2.2448

15
O=C(CBr)OCCO conformer 3, 5.13 kJ/mol
O 0.0451 1.5366 1.0919
C 0.1231 1.2111 -0.0629
C -0.1286 2.1404 -1.2185
Br 1.5721 2.7752 -1.8988
O 0.4447 -0.0180 -0.4934
C 0.7738 -0.9716 0.5396
C -0.4787 -1.6600 1.0231
O -1.0974 -2.4146 -0.0013
H -0.6785 3.0074 -0.8772
H -0.6251 1.6389 -2.0407
H 1.2792 -0.4580 1.3542
H 1.4397 -1.6816 0.0581
H -1.1643 -0.9219 1.4453
H -0.2129 -2.3656 1.8084
H -1.2922 -1.8184 -0.7277

15
O=C(CBr)OCCO conformer 4, 5.92 kJ/mol
O -2.1450 0.4349 0.5170
C -1.1280 0.8847 0.0746
C -0.8703 2.3081 -0.3623
Br -2.4237 3.4216 -0.2069
O -0.0034 0.1721 -0.1198
C -0.0901 -1.2172 0.2560
C 1.2350 -1.8341 -0.1028
O 2.2997 -1.2896 0.6494
H -0.5518 2.3158 -1.3997
H -0.0838 2.7394 0.2495
H -0.2827 -1.2820 1.3250
H -0.9112 -1.6844 -0.2856
H 1.4116 -1.7212 -1.1758
H 1.2030 -2.8972 0.1269
H 2.3406 -0.3508 0.4546

## OB(O)[C@@H]1C[C@@H](CCCc2cncnc2)C[C@@H]2OCSC[C@@H]21

| conformer | shape | relative energy (kJ/mol) |
| --- | --- | --- |
| 1 | H23-O1-B2-O3 -168°; O1-B2-O3-H24 3°; O1-B2-C4-C5 70°; C5-C6-C7-C8 -171°; C6-C7-C8-C9 58°; B2 on C4 axial; C7 on C6 equatorial; O18 on C17 axial; C21 on C22 equatorial; C16 on C17 equatorial; C4 on C22 axial; hydrogen bond O1-H···O18 1.84 Å | 0.00 |
| 2 | H23-O1-B2-O3 -169°; O1-B2-O3-H24 4°; O1-B2-C4-C5 68°; C5-C6-C7-C8 62°; C6-C7-C8-C9 -177°; B2 on C4 axial; C7 on C6 equatorial; O18 on C17 axial; C21 on C22 equatorial; C16 on C17 equatorial; C4 on C22 axial; hydrogen bond O1-H···O18 1.88 Å | 8.63 |
| 3 | H23-O1-B2-O3 -3°; O1-B2-O3-H24 -177°; O1-B2-C4-C5 40°; C5-C6-C7-C8 -177°; C6-C7-C8-C9 56°; B2 on C4 axial; C7 on C6 equatorial; O18 on C17 axial; C21 on C22 equatorial; C16 on C17 equatorial; C4 on C22 axial | 16.05 |
| 4 | H23-O1-B2-O3 -178°; O1-B2-O3-H24 -169°; O1-B2-C4-C5 -101°; C5-C6-C7-C8 -61°; C6-C7-C8-C9 -57°; B2 on C4 axial; C7 on C6 equatorial; O18 on C17 axial; C21 on C22 equatorial; C16 on C17 equatorial; C4 on C22 axial; hydrogen bond O3-H···O18 1.86 Å | 16.09 |
| 5 | H23-O1-B2-O3 -7°; O1-B2-O3-H24 12°; O1-B2-C4-C5 35°; C5-C6-C7-C8 -171°; C6-C7-C8-C9 176°; B2 on C4 axial; C7 on C6 equatorial; O18 on C17 axial; C21 on C22 equatorial; C16 on C17 equatorial; C4 on C22 axial | 27.92 |

## OB(O)[C@@H]1C[C@@H](CCCc2cncnc2)C[C@@H]2OCSC[C@H]21

| conformer | shape | relative energy (kJ/mol) |
| --- | --- | --- |
| 1 | H23-O1-B2-O3 1°; O1-B2-O3-H24 180°; O1-B2-C4-C5 92°; C5-C6-C7-C8 -175°; C6-C7-C8-C9 174°; B2 on C4 equatorial; C7 on C6 axial; O18 on C17 equatorial; C21 on C22 equatorial; C16 on C17 equatorial; C4 on C22 equatorial | 0.00 |
| 2 | H23-O1-B2-O3 0°; O1-B2-O3-H24 179°; O1-B2-C4-C5 84°; C5-C6-C7-C8 -68°; C6-C7-C8-C9 -176°; B2 on C4 equatorial; C7 on C6 axial; O18 on C17 equatorial; C21 on C22 equatorial; C16 on C17 equatorial; C4 on C22 equatorial | 1.43 |
| 3 | H23-O1-B2-O3 0°; O1-B2-O3-H24 -2°; O1-B2-C4-C5 91°; C5-C6-C7-C8 -64°; C6-C7-C8-C9 -175°; B2 on C4 equatorial; C7 on C6 axial; O18 on C17 equatorial; C21 on C22 equatorial; C16 on C17 equatorial; C4 on C22 equatorial | 9.15 |
| 4 | H23-O1-B2-O3 0°; O1-B2-O3-H24 -1°; O1-B2-C4-C5 91°; C5-C6-C7-C8 176°; C6-C7-C8-C9 56°; B2 on C4 equatorial; C7 on C6 axial; O18 on C17 equatorial; C21 on C22 equatorial; C16 on C17 equatorial; C4 on C22 equatorial | 10.70 |
| 5 | H23-O1-B2-O3 1°; O1-B2-O3-H24 -2°; O1-B2-C4-C5 91°; C5-C6-C7-C8 -57°; C6-C7-C8-C9 -62°; B2 on C4 equatorial; C7 on C6 axial; O18 on C17 equatorial; C21 on C22 equatorial; C16 on C17 equatorial; C4 on C22 equatorial | 14.07 |

## OB(O)[C@@H]1C[C@@H](CCCc2cncnc2)C[C@H]2OCSC[C@H]21

| conformer | shape | relative energy (kJ/mol) |
| --- | --- | --- |
| 1 | H23-O1-B2-O3 1°; O1-B2-O3-H24 179°; O1-B2-C4-C5 -31°; C5-C6-C7-C8 58°; C6-C7-C8-C9 174°; B2 on C4 axial; C7 on C6 equatorial; O18 on C17 equatorial; C21 on C22 axial; C16 on C17 axial; C4 on C22 equatorial | 0.00 |
| 2 | H23-O1-B2-O3 -1°; O1-B2-O3-H24 179°; O1-B2-C4-C5 132°; C5-C6-C7-C8 -177°; C6-C7-C8-C9 177° | 2.07 |
| 3 | H23-O1-B2-O3 -1°; O1-B2-O3-H24 179°; O1-B2-C4-C5 125°; C5-C6-C7-C8 -68°; C6-C7-C8-C9 -178° | 2.92 |
| 4 | H23-O1-B2-O3 -1°; O1-B2-O3-H24 1°; O1-B2-C4-C5 154°; C5-C6-C7-C8 -67°; C6-C7-C8-C9 -178°; B2 on C4 axial; C7 on C6 equatorial; O18 on C17 equatorial; C21 on C22 axial; C16 on C17 axial; C4 on C22 equatorial | 7.16 |
| 5 | H23-O1-B2-O3 -1°; O1-B2-O3-H24 0°; O1-B2-C4-C5 -72°; C5-C6-C7-C8 57°; C6-C7-C8-C9 -178° | 31.10 |

## COC(=O)C[C@@H](O)CC(C)=O

| conformer | shape | relative energy (kJ/mol) |
| --- | --- | --- |
| 1 | C1-O2-C3-O4 -1°; O2-C3-C5-C6 180°; C3-C5-C6-O7 170°; C5-C6-O7-H18 -176°; C5-C6-C8-C9 179°; hydrogen bond O7-H···O11 2.06 Å | 0.00 |
| 2 | C1-O2-C3-O4 4°; O2-C3-C5-C6 93°; C3-C5-C6-O7 -78°; C5-C6-O7-H18 81°; C5-C6-C8-C9 -74°; hydrogen bond O7-H···O11 1.93 Å | 3.04 |
| 3 | C1-O2-C3-O4 2°; O2-C3-C5-C6 -167°; C3-C5-C6-O7 -60°; C5-C6-O7-H18 58°; C5-C6-C8-C9 69°; hydrogen bond O7-H···O4 2.07 Å | 3.41 |
| 4 | C1-O2-C3-O4 1°; O2-C3-C5-C6 -170°; C3-C5-C6-O7 -60°; C5-C6-O7-H18 58°; C5-C6-C8-C9 69°; hydrogen bond O7-H···O4 2.07 Å | 3.48 |

## OC/C=C(/O)CO

| conformer | shape | relative energy (kJ/mol) |
| --- | --- | --- |
| 1 | H8-O1-C2-C3 -50°; O1-C2-C3-C4 -59°; C3-C4-O5-H12 0°; C3-C4-C6-O7 -10°; C4-C6-O7-H15 58°; hydrogen bond O7-H···O1 1.91 Å | 0.00 |
| 2 | H8-O1-C2-C3 47°; O1-C2-C3-C4 74°; C3-C4-O5-H12 166°; C3-C4-C6-O7 -143°; C4-C6-O7-H15 77°; hydrogen bond O5-H···O7 2.10 Å | 0.80 |
| 3 | H8-O1-C2-C3 -46°; O1-C2-C3-C4 111°; C3-C4-O5-H12 -164°; C3-C4-C6-O7 139°; C4-C6-O7-H15 -72°; hydrogen bond O5-H···O7 2.12 Å | 1.23 |
| 4 | H8-O1-C2-C3 -46°; O1-C2-C3-C4 117°; C3-C4-O5-H12 163°; C3-C4-C6-O7 -146°; C4-C6-O7-H15 -162°; hydrogen bond O5-H···O7 2.00 Å | 2.15 |

15
OC/C=C(/O)CO conformer 1, 0.00 kJ/mol
O 0.5071 1.6229 -1.2380
C 1.2611 1.0391 -0.1623
C 0.9790 -0.4210 0.0364
C -0.2145 -0.9601 0.3182
O -0.4039 -2.3063 0.4399
C -1.5417 -0.2790 0.5105
O -1.5057 1.1191 0.5886
H 0.6206 1.0600 -2.0072
H 2.3264 1.1758 -0.3494
H 0.9930 1.6257 0.7110
H 1.8145 -1.1030 -0.0848
H 0.4338 -2.7543 0.2990
H -2.2053 -0.6318 -0.2872
H -1.9597 -0.6435 1.4483
H -1.1045 1.4563 -0.2230

15
OC/C=C(/O)CO conformer 2, 0.80 kJ/mol
O -0.6074 1.0063 2.0006
C 0.7072 0.6807 1.5391
C 0.7588 -0.5936 0.7503
C 0.2986 -0.6915 -0.5004
O 0.3500 -1.8698 -1.1739
C -0.2772 0.4434 -1.3020
O -1.3617 -0.0193 -2.1046
H -0.9800 0.2095 2.3834
H 1.3940 0.6118 2.3844
H 1.0155 1.5396 0.9465
H 1.1658 -1.4820 1.2151
H -0.2252 -1.7734 -1.9430
H -0.5816 1.2607 -0.6534
H 0.4691 0.8055 -2.0089
H -2.1258 -0.1281 -1.5335

15
OC/C=C(/O)CO conformer 3, 1.23 kJ/mol
O 1.1580 -2.1530 1.4416
C 0.3120 -1.0066 1.5130
C 0.8553 0.1454 0.7377
C 0.3348 0.6433 -0.3893
O 0.9684 1.6657 -1.0298
C -0.9010 0.1791 -1.1071
O -1.6490 1.2973 -1.5801
H 1.4114 -2.2649 0.5234
H -0.6994 -1.2648 1.1936
H 0.2656 -0.7581 2.5718
H 1.7803 0.5840 1.0912
H 0.3354 2.0430 -1.6518
H -1.5084 -0.4741 -0.4863
H -0.6134 -0.3667 -2.0053
H -2.0500 1.7302 -0.8227

15
OC/C=C(/O)CO conformer 4, 2.15 kJ/mol
O 1.6793 0.8126 2.1586
C 1.5776 -0.0560 1.0330
C 0.2394 -0.7063 0.9524
C -0.6416 -0.5466 -0.0395
O -1.8263 -1.2139 -0.0098
C -0.4382 0.2618 -1.2904
O -1.7096 0.8114 -1.6351
H 0.8775 1.3393 2.1823
H 1.8174 0.4836 0.1135
H 2.3575 -0.8018 1.1796
H -0.0475 -1.3504 1.7739
H -2.4065 -0.7761 -0.6439
H 0.2945 1.0504 -1.1324
H -0.0864 -0.3950 -2.0906
H -1.6872 1.0872 -2.5516